# Conformers (computed, gas phase, atoms numbered as in the SMILES, hydrogens last, from a machine-learned potential, ±0.1 kcal/mol)

## Cc1noc([C@H](/C=N/O)N[C@]2(CO)CCCS2)n1

{"conformer": "1", "shape": "O4-C5-C6-C7 -46°; C5-C6-C7-N8 -129°; C7-N8-O9-H24 178°; C5-C6-N10-C11 -132°; C6-N10-C11-C12 -73°; hydrogen bond N10-H···N18 2.20 Å; hydrogen bond O13-H···N8 2.06 Å", "relative_energy_kcal_per_mol": 0.00}
{"conformer": "2", "shape": "O4-C5-C6-C7 -177°; C5-C6-C7-N8 -130°; C7-N8-O9-H24 -179°; C5-C6-N10-C11 -118°; C6-N10-C11-C12 -169°; hydrogen bond N10-H···N8 2.16 Å", "relative_energy_kcal_per_mol": 1.09}
{"conformer": "3", "shape": "O4-C5-C6-C7 -84°; C5-C6-C7-N8 -2°; C7-N8-O9-H24 -179°; C5-C6-N10-C11 -91°; C6-N10-C11-C12 -81°; hydrogen bond O13-H···N10 2.18 Å", "relative_energy_kcal_per_mol": 1.25}
{"conformer": "4", "shape": "O4-C5-C6-C7 27°; C5-C6-C7-N8 -131°; C7-N8-O9-H24 -178°; C5-C6-N10-C11 -118°; C6-N10-C11-C12 75°; hydrogen bond N10-H···N8 2.20 Å; hydrogen bond O13-H···N18 1.94 Å", "relative_energy_kcal_per_mol": 2.49}
{"conformer": "5", "shape": "O4-C5-C6-C7 -96°; C5-C6-C7-N8 119°; C7-N8-O9-H24 180°; C5-C6-N10-C11 -87°; C6-N10-C11-C12 173°; hydrogen bond O13-H···N10 2.26 Å", "relative_energy_kcal_per_mol": 2.71}

## C=C(S)/C=C/[SiH3]

{"conformer": "1", "shape": "C1-C2-S3-H9 0°; C1-C2-C4-C5 180°", "relative_energy_kcal_per_mol": 0.00}
{"conformer": "2", "shape": "C1-C2-S3-H9 -140°; C1-C2-C4-C5 -172°", "relative_energy_kcal_per_mol": 0.03}
{"conformer": "3", "shape": "C1-C2-S3-H9 147°; C1-C2-C4-C5 -41°", "relative_energy_kcal_per_mol": 2.14}
{"conformer": "4", "shape": "C1-C2-S3-H9 -7°; C1-C2-C4-C5 -38°", "relative_energy_kcal_per_mol": 2.84}

## Cc1nocc1C[C@]1([Si](C)(C)C)CCC[C@H]1OC(F)(F)F

{"conformer": "1", "shape": "C5-C6-C7-C8 88°; C6-C7-C8-Si9 170°; C7-C8-Si9-C10 -81°; C15-C16-O17-C18 -93°; C16-O17-C18-F19 55°", "relative_energy_kcal_per_mol": 0.00}
{"conformer": "2", "shape": "C5-C6-C7-C8 -79°; C6-C7-C8-Si9 -171°; C7-C8-Si9-C10 -168°; C15-C16-O17-C18 -100°; C16-O17-C18-F19 179°", "relative_energy_kcal_per_mol": 0.42}
{"conformer": "3", "shape": "C5-C6-C7-C8 87°; C6-C7-C8-Si9 172°; C7-C8-Si9-C10 49°; C15-C16-O17-C18 -107°; C16-O17-C18-F19 -61°", "relative_energy_kcal_per_mol": 0.49}
{"conformer": "4", "shape": "C5-C6-C7-C8 -81°; C6-C7-C8-Si9 171°; C7-C8-Si9-C10 175°; C15-C16-O17-C18 -121°; C16-O17-C18-F19 178°", "relative_energy_kcal_per_mol": 0.62}
{"conformer": "5", "shape": "C5-C6-C7-C8 -37°; C6-C7-C8-Si9 -57°; C7-C8-Si9-C10 -35°; C15-C16-O17-C18 -91°; C16-O17-C18-F19 -179°", "relative_energy_kcal_per_mol": 2.34}

## Cc1nc(C(N)=O)c[nH]1

{"conformer": "1", "shape": "N3-C4-C5-N6 1°; C4-C5-N6-H13 -3°", "relative_energy_kcal_per_mol": 0.00}
{"conformer": "2", "shape": "N3-C4-C5-N6 -160°; C4-C5-N6-H13 30°", "relative_energy_kcal_per_mol": 7.47}

## N/C=C\C=C/Cc1ccccc1

{"conformer": "1", "shape": "H13-N1-C2-C3 22°; C2-C3-C4-C5 -176°; C4-C5-C6-C7 -110°; C5-C6-C7-C8 -125°", "relative_energy_kcal_per_mol": 0.00}
{"conformer": "2", "shape": "H13-N1-C2-C3 -154°; C2-C3-C4-C5 180°; C4-C5-C6-C7 -106°; C5-C6-C7-C8 -122°", "relative_energy_kcal_per_mol": 0.03}
{"conformer": "3", "shape": "H13-N1-C2-C3 155°; C2-C3-C4-C5 -174°; C4-C5-C6-C7 -117°; C5-C6-C7-C8 75°", "relative_energy_kcal_per_mol": 0.25}
{"conformer": "4", "shape": "H13-N1-C2-C3 -150°; C2-C3-C4-C5 -52°; C4-C5-C6-C7 -123°; C5-C6-C7-C8 -100°", "relative_energy_kcal_per_mol": 0.99}

## c1ccc([C@H]2CC[C@H](c3ccccc3)C2)cc1

{"conformer": "1", "shape": "C3-C4-C5-C6 -62°; C7-C8-C9-C10 -62°", "relative_energy_kcal_per_mol": 0.00}
{"conformer": "2", "shape": "C3-C4-C5-C6 -57°; C7-C8-C9-C10 -68°", "relative_energy_kcal_per_mol": 0.01}
{"conformer": "3", "shape": "C3-C4-C5-C6 -13°; C7-C8-C9-C10 -55°", "relative_energy_kcal_per_mol": 0.41}
{"conformer": "4", "shape": "C3-C4-C5-C6 10°; C7-C8-C9-C10 -67°", "relative_energy_kcal_per_mol": 0.68}
{"conformer": "5", "shape": "C3-C4-C5-C6 -49°; C7-C8-C9-C10 74°", "relative_energy_kcal_per_mol": 0.91}